Distorted molecules, calculated positions (pm), relaxed positions (pm), forces (nN, ±0.014) and work on the way back, half of force times distance (zJ). Atoms in the order of the SMILES, hydrogens last

# c1ccc(CCCCC2CC2)cc1

atom  x (pm)  y (pm)  z (pm)  x0 (pm)  y0 (pm)  z0 (pm)  Fx (nN)  Fy (nN)  Fz (nN)  work (zJ)
C1    239.1   -64.6   -281.4  234.5    -69.4    -279.6   -4.610   -3.420   3.200    22
C2    145.3   -150.5  -206.5  146.0    -150.0   -209.0   3.989    -0.024   -2.258   4
C3    27.7    -99.4   -163.4  24.8     -98.1    -164.5   -3.681   0.719    0.984    5
C4    -11.7   35.5    -192.3  -10.0    34.6     -189.4   0.704    -0.895   0.537    2
C5    -142.6  91.5    -140.9  -138.7   92.8     -137.6   2.855    2.534    0.700    8
C6    -118.5  191.1   -21.7   -116.8   190.1    -21.1    1.438    -1.033   -1.328   1
C7    -48.1   128.1   97.3    -44.0    129.2    98.2     3.697    1.220    -0.404   8
C8    -120.2  16.8    164.7   -120.1   16.0     166.0    -2.128   -1.247   0.164    0
C9    -42.5   -39.5   281.3   -45.3    -40.1    284.0    -1.025   -1.480   -0.343   1
C10   63.9    -144.9  259.3   63.7     -140.2   258.9    -0.761   1.091    -1.665   3
C11   -64.9   -184.5  322.5   -65.3    -183.4   323.6    0.230    0.657    1.605    1
C12   78.6    115.4   -260.6  79.7     114.3    -260.9   1.124    -2.699   0.079    2
C13   202.3   63.7    -305.6  200.7    63.0     -305.7   -0.776   0.296    0.508    0
H14   326.5   -110.2  -316.2  328.7    -109.5   -314.4   1.980    -0.395   -0.789   1
H15   171.0   -257.7  -191.4  171.1    -253.1   -188.6   -0.320   1.622    -0.013   4
H16   -46.7   -164.0  -108.8  -43.9    -161.6   -110.0   1.461    1.067    -0.952   4
H17   -188.9  151.4   -218.1  -189.6   145.9    -218.3   -0.607   -0.338   -0.466   1
H18   -204.6  14.0    -106.3  -205.2   12.0     -106.7   -1.577   -1.571   0.194    2
H19   -213.7  227.3   8.7     -213.9   228.8    11.1     -1.470   0.723    0.480    1
H20   -60.0   277.2   -59.2   -59.6    275.7    -57.6    -0.378   -0.607   0.287    1
H21   55.5    90.4    65.2    53.8     92.2     66.4     -2.114   0.761    0.499    3
H22   -25.5   207.9   172.4   -24.8    207.7    171.8    -0.353   -0.793   -0.757   0
H23   -221.2  54.4    197.6   -218.7   51.5     197.4    1.294    -0.626   -0.136   3
H24   -142.7  -65.2   92.5    -137.6   -65.2    94.9     0.366    0.652    0.671    2
H25   -29.3   30.0    361.5   -27.9    29.7     364.9    0.445    0.357    0.589    1
H26   83.1    -170.1  154.9   80.7     -169.2   156.1    -0.134   -0.152   0.538    0
H27   150.1   -136.5  319.6   152.4    -136.7   320.3    1.224    -0.188   0.839    2
H28   -64.0   -209.1  429.6   -63.0    -208.7   428.6    0.048    0.315    -0.985   1
H29   -134.0  -242.4  265.9   -133.9   -242.0   264.3    -0.557   -0.392   -0.613   0
H30   57.4    215.0   -282.5  53.9     217.4    -281.8   -0.820   2.432    -0.438   4
H31   272.2   121.8   -359.8  268.6    126.2    -361.2   0.457    1.414    -0.727   3

Sum of the work: 92 zJ. Energy above the relaxed shape: 94 zJ

# C#C/C(=C\C(F)(F)F)C1CC1

atom  x (pm)  y (pm)  z (pm)  x0 (pm)  y0 (pm)  z0 (pm)  Fx (nN)  Fy (nN)  Fz (nN)  work (zJ)
C1    -236.3  -162.6  -18.6   -245.8   -163.9   -13.0    4.759    3.416    1.778    -20
C2    -136.5  -91.0   12.4    -147.0   -97.7    6.8      -14.748  -11.358  -3.420   125
C3    -40.3   -4.4    23.0    -35.6    -9.4     23.2     5.354    1.630    1.844    9
C4    60.1    -30.0   103.4   66.1     -31.5    107.5    6.840    -1.001   3.068    28
C5    97.0    -152.4  190.8   84.2     -150.0   196.4    -18.877  1.117    0.423    123
F6    41.1    -132.9  314.9   45.5     -122.6   322.1    1.513    2.141    1.112    18
F7    12.7    -268.2  165.4   17.7     -258.3   157.4    3.915    1.532    -2.289   27
F8    212.9   -175.2  203.3   214.1    -182.9   202.5    11.224   -3.008   0.045    18
C9    -49.0   106.7   -61.8   -41.5    112.5    -62.3    1.829    7.232    -2.217   28
C10   10.5    114.8   -196.1  13.5     105.5    -202.3   0.738    -4.295   -6.539   41
C11   82.1    193.3   -97.2   81.2     190.5    -98.3    -1.441   -4.393   1.764    6
H12   -319.9  -229.6  -34.5   -331.4   -224.9   -28.4    1.009    0.737    0.217    -3
H13   145.4   39.2    114.8   144.2    42.4     118.2    -1.130   -0.119   -0.450   0
H14   -139.6  163.3   -59.0   -133.5   168.3    -51.4    -0.638   0.455    0.777    2
H15   -45.8   164.7   -288.0  -42.2    154.0    -280.9   1.884    -1.877   3.681    27
H16   65.7    15.8    -222.7  62.9     13.8     -230.5   -1.726   3.022    -0.008   -1
H17   74.0    293.6   -101.2  71.1     297.7    -105.7   -0.641   4.947    0.179    11
H18   175.7   155.9   -60.4   176.7    156.5    -61.5    0.132    -0.179   0.036    0

Sum of the work: 439 zJ. Energy above the relaxed shape: 425 zJ

# NC(=O)CC(=O)[C@@H](O)CCl

atom  x (pm)  y (pm)  z (pm)  x0 (pm)  y0 (pm)  z0 (pm)  Fx (nN)  Fy (nN)  Fz (nN)  work (zJ)
N1    -292.4  -53.2   100.4   -292.5   -53.0    100.0    -1.221   3.600    -1.004   1
C2    -168.6  -73.6   54.2    -168.4   -77.1    53.5     0.892    -3.961   0.930    7
O3    -107.2  -180.0  81.1    -108.5   -180.7   79.0     -1.271   2.739    -0.656   1
C4    -109.9  32.1    -31.8   -107.0   32.2     -31.6    1.523    1.784    1.219    2
C5    24.7    74.3    28.2    25.1     75.6     30.1     -0.179   4.821    3.506    6
O6    34.6    178.9   98.0    33.3     175.0    98.0     -0.619   -4.456   -3.100   9
C7    147.7   -10.6   7.2     148.5    -11.3    4.3      0.297    -1.036   -2.285   4
O8    120.1   -133.2  -59.8   121.2    -131.6   -61.3    1.202    1.564    0.044    2
C9    247.7   66.7    -79.5   247.8    67.9     -78.1    -2.032   3.329    2.862    4
Cl10  176.0   119.7   -232.0  176.4    120.3    -233.3   -0.257   0.076    -0.461   0
H11   -334.5  -122.8  157.7   -335.2   -121.4   159.8    -0.313   -0.418   0.474    0
H12   -340.4  38.5    83.3    -338.2   34.7     84.7     1.196    -2.771   0.621    7
H13   -88.5   -5.3    -128.5  -88.4    -9.1     -130.6   0.024    -0.966   -1.616   4
H14   -170.7  121.5   -39.1   -171.0   119.8    -38.2    -0.184   0.034    0.108    0
H15   194.3   -27.0   103.8   194.7    -27.7    102.4    0.109    -0.038   0.461    0
H16   50.9    -175.4  -9.4    50.7     -176.7   -11.8    -1.061   -0.836   0.636    0
H17   277.1   160.1   -22.3   278.0    157.4    -25.0    -0.355   -1.826   -1.223   4
H18   330.1   7.6     -101.9  333.7    5.8      -101.8   2.250    -1.640   -0.520   5

Sum of the work: 56 zJ. Energy above the relaxed shape: 56 zJ